One bond to hydrogen stretched or pressed, computed positions (Å) and forces (eV/Å, ±0.009). Atoms in the order of the SMILES, hydrogens last

molecule,bond,relaxed length (Å),length (Å),"force on H, away from its neighbour (eV/Å)",energy above the relaxed shape (eV)
c1ccc(O[C@@H]2C=C[C@H]([C@H]3CO3)C=C2)cc1,C10–H24,1.086,1.195,-2.678,0.162
C=CO[C@H](/C=C\B(O)O)B(O)O,C6–H18,1.087,1.305,-4.012,0.539
NC(N)(O)CS,N3–H10,1.011,1.314,-5.421,1.122

## c1ccc(O[C@@H]2C=C[C@H]([C@H]3CO3)C=C2)cc1

atom,x (Å),y (Å),z (Å),Fx (eV/Å),Fy (eV/Å),Fz (eV/Å)
C1,-2.198,-4.024,-2.079,-0.013,-0.024,-0.013
C2,-2.750,-2.782,-1.809,0.017,0.029,0.010
C3,-1.947,-1.703,-1.434,-0.020,-0.027,-0.007
C4,-0.569,-1.879,-1.337,-0.004,0.011,-0.001
O5,0.323,-0.906,-0.997,0.014,-0.017,-0.001
C6,-0.170,0.415,-0.732,-0.004,-0.013,-0.016
C7,0.989,1.337,-0.935,0.006,0.007,0.006
C8,1.388,2.225,-0.028,0.008,0.021,0.006
C9,0.747,2.385,1.316,0.041,-0.105,-0.008
C10,1.793,2.276,2.403,1.159,-2.156,0.246
C11,2.468,3.459,2.930,0.061,-0.057,0.007
O12,1.427,2.814,3.672,-0.004,-0.068,-0.093
C13,-0.340,1.384,1.555,-0.011,0.023,0.047
C14,-0.747,0.499,0.647,-0.020,-0.024,-0.006
C15,-0.008,-3.130,-1.605,0.026,0.021,0.017
C16,-0.817,-4.191,-1.972,-0.036,-0.010,-0.009
H17,-2.829,-4.852,-2.367,0.018,0.015,0.009
H18,-3.819,-2.637,-1.883,0.000,-0.001,0.000
H19,-2.411,-0.754,-1.220,-0.001,0.007,-0.001
H20,-0.934,0.645,-1.484,-0.004,0.005,0.003
H21,1.499,1.251,-1.886,-0.001,0.001,0.002
H22,2.229,2.873,-0.248,-0.007,-0.008,0.000
H23,0.326,3.394,1.403,0.015,0.003,0.013
H24,2.356,1.224,2.463,-1.269,2.353,-0.169
H25,2.205,4.432,2.534,-0.002,0.017,-0.008
H26,3.456,3.368,3.360,0.005,0.004,-0.003
H27,-0.789,1.394,2.542,0.009,-0.005,-0.022
H28,-1.521,-0.215,0.897,0.008,0.009,-0.002
H29,1.063,-3.242,-1.518,0.000,0.002,-0.004
H30,-0.371,-5.153,-2.177,0.007,-0.008,-0.001

## C=CO[C@H](/C=C\B(O)O)B(O)O

atom,x (Å),y (Å),z (Å),Fx (eV/Å),Fy (eV/Å),Fz (eV/Å)
C1,-1.516,-1.801,-1.507,0.008,-0.009,-0.011
C2,-0.248,-1.991,-1.872,-0.021,-0.019,-0.015
O3,0.867,-1.435,-1.334,-0.005,0.027,0.003
C4,0.682,-0.534,-0.232,-0.001,-0.019,0.042
C5,0.098,0.758,-0.726,-0.080,0.253,-0.168
C6,-0.601,1.672,-0.033,-0.948,2.827,-1.942
B7,-1.041,1.593,1.452,-0.159,0.247,0.008
O8,-0.419,0.726,2.315,0.039,-0.020,-0.077
O9,-2.035,2.365,1.978,0.043,-0.068,0.031
B10,2.138,-0.311,0.413,-0.002,-0.001,-0.014
O11,2.296,0.313,1.597,0.000,0.012,0.026
O12,3.235,-0.755,-0.244,-0.001,-0.026,-0.041
H13,-1.814,-1.132,-0.716,-0.004,0.002,0.000
H14,-2.283,-2.339,-2.040,0.011,0.010,0.009
H15,0.020,-2.657,-2.680,0.000,0.009,0.014
H16,0.027,-1.000,0.509,-0.006,-0.010,0.012
H17,0.319,0.944,-1.773,0.005,-0.021,0.015
H18,-0.966,2.725,-0.712,1.113,-3.228,2.107
H19,-0.799,0.766,3.196,-0.017,0.011,0.016
H20,-2.450,2.944,1.339,0.011,0.009,-0.043
H21,1.451,0.539,2.002,0.001,0.000,-0.001
H22,2.977,-1.217,-1.046,0.012,0.018,0.031

## NC(N)(O)CS

atom,x (Å),y (Å),z (Å),Fx (eV/Å),Fy (eV/Å),Fz (eV/Å)
N1,0.008,-1.110,-1.039,0.118,-0.130,0.098
C2,0.313,-0.142,-0.014,0.118,0.486,0.131
N3,1.129,-0.820,0.963,1.305,2.872,3.541
O4,0.951,0.960,-0.641,-0.058,-0.016,-0.044
C5,-0.889,0.453,0.720,-0.017,-0.001,0.015
S6,-2.117,1.207,-0.368,-0.002,-0.004,-0.011
H7,-0.738,-0.754,-1.623,-0.030,0.035,0.003
H8,-0.307,-1.970,-0.610,-0.020,-0.007,-0.012
H9,1.930,-1.230,0.498,0.274,0.233,0.121
H10,1.579,0.049,1.840,-1.707,-3.456,-3.823
H11,1.489,0.587,-1.346,0.012,0.003,-0.001
H12,-0.544,1.186,1.448,0.006,-0.017,-0.021
H13,-1.404,-0.344,1.253,0.005,0.005,-0.001
H14,-1.296,2.130,-0.880,-0.002,-0.003,0.004